## Calculated bonds broken and formed (isolated molecules, 298.15 K, bond dissociation enthalpies in kJ/mol, machine-learned potential, ±2 kJ/mol)

CC(C)(C)C1CCCC(S)N1 + Cl -> CC(C)(C)C1CCCC(Cl)N1 + S
Broken: C-S in CC(C)(C)C1CCCC(S)N1 291, Cl-H in Cl 431
Formed: C-Cl in CC(C)(C)C1CCCC(Cl)N1 351, S-H in S 380
ΔH = 722 - 731 = -9 kJ/mol